# Computed enthalpies of isomers of C2H5BrO2 (gas phase, 298.15 K, machine-learned potential, ±0.2 kcal/mol)

isomer         relative enthalpy (kcal/mol)
CC(O)(O)Br     0.0
OC(O)CBr       4.5
OC[C@@H](O)Br  8.6
OCOCBr         16.5
C[C@@H](Br)OO  64.1
COOCBr         76.5